# Electron affinities of radicals, computed (isolated molecules, 298.15 K, ±0.5 kcal/mol)

| radical | anion | electron affinity (kcal/mol) |
| --- | --- | --- |
| COC(=O)[C](C)CC(C)=O | COC(=O)[C-](C)CC(C)=O | 42.7 |
| COC(=O)C(C)[CH]C(C)=O | COC(=O)C(C)[CH-]C(C)=O | 47.9 |
| [CH2]C(=O)CC(C)C(=O)OC | [CH2-]C(=O)CC(C)C(=O)OC | 47.7 |